Geometry (calculated, gas phase, Å, at the energy minimum)

41
C16H22N2O
C 1.25 0.17 2.19
C 0.11 0.71 3.05
H -0.29 -1.51 -0.42
H -2.04 3.14 0.22
N 1.57 -2.80 -1.36
C -2.76 2.45 -0.22
H -0.80 0.44 -2.21
H 0.08 -1.60 1.87
C -1.48 0.60 -1.37
H 1.67 0.97 1.57
C 2.11 -1.60 -1.56
H -3.51 1.63 1.65
C 0.83 -1.01 1.33
H -0.66 2.37 1.93
C 0.24 -0.63 -0.05
H 0.52 1.41 3.79
C 3.28 -1.43 -2.29
H -3.68 3.01 -0.37
H -1.87 -0.38 1.49
C -1.02 1.42 2.31
C 2.21 -3.83 -1.91
C -2.24 1.91 -1.56
O 1.87 0.71 -1.21
C -1.65 0.64 1.15
H -3.64 0.55 0.28
C 1.42 -0.39 -0.96
H -3.07 1.76 -2.25
C 3.86 -2.57 -2.81
H 2.06 -0.15 2.86
H 1.78 -4.81 -1.75
H 3.69 -0.44 -2.44
H -0.07 1.48 -0.04
H -1.58 2.65 -2.02
H 4.76 -2.53 -3.40
N 3.33 -3.79 -2.63
H -0.30 -0.13 3.62
H -1.80 1.66 3.05
H -2.17 -0.25 -1.37
H 1.67 -1.69 1.17
C -2.99 1.29 0.75
C -0.70 0.58 -0.06
SMILES: O=C(c1ccncn1)[C@H]1CCCC[C@H]2CCCC[C@@H]21

41
C16H22N2O
C -0.10 -2.39 -1.18
H 1.48 3.37 2.47
N 2.34 1.66 -0.28
C 0.08 -3.41 -0.06
H -2.41 -1.69 -2.42
H 2.72 5.15 1.17
N 3.15 3.90 -0.41
H 0.60 -4.29 -0.45
O 0.80 0.98 2.81
H -3.59 0.52 -2.37
C 1.81 1.93 0.92
H -1.30 -0.37 -2.75
H -0.91 -3.75 0.24
C 0.71 -0.41 0.85
H -0.51 -2.92 -2.05
H 1.89 -2.81 0.93
C -2.99 0.18 -1.52
H -1.78 1.95 -1.54
H 3.44 2.44 -1.83
C -2.36 1.38 -0.81
C 1.92 3.18 1.50
H 0.87 -1.98 -1.50
H -0.72 -1.61 1.96
C 2.99 2.66 -0.87
C -1.94 -0.82 -1.98
C 0.36 -1.59 1.76
C -1.44 0.94 0.32
H -3.68 -0.32 -0.83
H -3.14 2.04 -0.43
C 1.07 0.82 1.64
C 0.83 -2.92 1.17
H 0.84 -1.43 2.72
C -1.06 -1.26 -0.80
C -0.37 -0.03 -0.20
H -2.01 0.45 1.11
H -1.75 -1.66 -0.04
C 2.60 4.15 0.79
H -0.98 1.82 0.76
H 0.16 0.48 -1.02
H 1.61 -0.67 0.28
H 0.77 -3.69 1.94
SMILES: O=C(c1ccncn1)[C@H]1CCCC[C@@H]2CCCC[C@H]21

41
C16H22N2O
H 1.64 1.59 1.11
H -0.61 0.41 -2.57
H 4.71 -2.95 -2.87
C 3.88 -2.74 -2.21
H -0.02 2.12 -0.84
H -2.21 2.36 0.02
H -0.03 -0.63 2.34
H -1.90 1.52 -2.19
C -0.56 1.21 -0.55
H -1.30 0.99 3.41
C 2.43 -3.48 -0.64
C -2.25 -0.46 -1.45
H -0.20 2.98 1.40
C -1.59 1.61 0.52
C 1.29 0.55 1.18
N 3.46 -3.75 -1.45
H -3.88 -0.92 -0.10
C -2.53 0.46 0.88
H -1.76 2.96 2.17
H 0.04 2.08 3.58
H 1.21 0.14 3.28
H -3.91 0.72 -0.75
H -1.68 -1.33 -1.13
H 2.19 -0.07 1.20
H -2.79 -0.76 -2.36
C 0.51 0.31 2.46
C 2.24 -1.32 -1.28
C 1.55 0.03 -1.18
H 0.06 -0.78 0.07
C -3.25 -0.07 -0.36
C -0.99 2.31 1.74
H 2.07 -4.30 -0.03
C 3.30 -1.48 -2.16
C 0.50 0.20 -0.10
O 1.91 0.92 -1.92
H -1.96 -0.36 1.34
H 3.64 -0.66 -2.77
H -3.25 0.80 1.62
C -0.46 1.43 2.87
N 1.80 -2.32 -0.51
C -1.31 0.70 -1.78
SMILES: O=C(c1ccncn1)[C@H]1CCCC[C@@H]2CCCC[C@@H]21